Computed isomers (isolated molecules, 298.15 K)

C10H19BO2 (±1 kJ/mol):

isomer                            enthalpy above the lowest of these (kJ/mol)
C=C[C@@H](C[C@H](C=C)C(C)C)B(O)O  0
C=C[C@H](C[C@H](C=C)B(O)O)C(C)C   3

C13H16N2OS2 (±3 kJ/mol):

isomer                                enthalpy above the lowest of these (kJ/mol)
CC(C)(C)c1cnccc1OCc1sncc1S            107
O=C(NCc1cccnc1)[C@@]12CCC[C@@H]1SCS2  0

C8H10N2O4 (±1 kJ/mol):

isomer                                      enthalpy above the lowest of these (kJ/mol)
CC(=O)N[C@@H]1C(=O)NC(=O)[C@@H]1[C@@H]1CO1  0
CC(=O)N[C@@H]1C(=O)NC(=O)[C@@H]1[C@H]1CO1   8
CC(=O)N[C@@H]1C(=O)NC(=O)[C@H]1[C@@H]1CO1   0
CC(=O)N[C@@H]1C(=O)NC(=O)[C@H]1[C@H]1CO1    1

C9H19N2OP (±1 kJ/mol):

isomer                                   enthalpy above the lowest of these (kJ/mol)
CC(=O)N[C@@H]1C[C@H](C)[C@H](P(C)C)N1    9
CC(=O)N[C@@H]1C[C@H](C)[C@@H](P(C)C)N1   5
CC(=O)N[C@@H]1C[C@@H](C)[C@@H](P(C)C)N1  10
CC(=O)N[C@@H]1C[C@@H](C)[C@H](P(C)C)N1   0

C6H7NO2 (±0.8 kJ/mol):

isomer                   enthalpy above the lowest of these (kJ/mol)
O[C@@H]1N[C@H]1c1ccco1   0
O[C@@H]1N[C@@H]1c1ccco1  1

C11H19BrFN3O2S (±1.2 kJ/mol):

isomer                                              enthalpy above the lowest of these (kJ/mol)
CC(=O)N[C@@]1(Br)CC[C@@H](O[C@]2(F)CCNC2)S[C@H]1N   18
CC(=O)N[C@@]1(Br)CC[C@@H](O[C@]2(F)CCNC2)S[C@@H]1N  20
CC(=O)N[C@@]1(Br)CC[C@H](O[C@@]2(F)CCNC2)S[C@H]1N   0
CC(=O)N[C@@]1(Br)CC[C@@H](O[C@@]2(F)CCNC2)S[C@H]1N  22

C8H13NO (±1.9 kJ/mol):

isomer                   enthalpy above the lowest of these (kJ/mol)
CN(/C=C/C=O)CC1CC1       35
C=C/C=C/N(C)CC(C)=O      0
C=CCN(C)/C=C/[C@@H]1CO1  138
CN(/C=C/C1CC1)CC=O       78

C7H8N2O5S (±1 kJ/mol):

isomer                                  enthalpy above the lowest of these (kJ/mol)
O=C(O)[C@@H]1C[C@H]1CS(=O)(=O)c1cnon1   2
O=C(O)[C@@H]1C[C@@H]1CS(=O)(=O)c1cnon1  0